Computed bond dissociation enthalpy by substituent (gas phase, 298.15 K, ±2 kJ/mol)

| substituent | molecule | product | bond dissociation enthalpy (kJ/mol) |
| --- | --- | --- | --- |
| phenyl | COCC(O)Cc1ccccc1 | CO[CH]C(O)Cc1ccccc1 + [H] | 404.7 |
| acetoxy | COCC(O)COC(C)=O | CO[CH]C(O)COC(C)=O + [H] | 403.4 |
| ethyl | CCCC(O)COC | CCCC(O)[CH]OC + [H] | 405.9 |
| H | COCC(C)O | CO[CH]C(C)O + [H] | 403.4 |
| nitro | COCC(O)C[N+](=O)[O-] | CO[CH]C(O)C[N+](=O)[O-] + [H] | 402.0 |